## Computed bonds broken and formed (isolated molecules, 298.15 K, bond dissociation enthalpies in kJ/mol, machine-learned potential, ±3 kJ/mol)

Brc1ccccc1Cc1ccccc1 + N -> NCc1ccccc1Br + c1ccccc1
Broken: C-C in Brc1ccccc1Cc1ccccc1 381, N-H in N 449
Formed: C-N in NCc1ccccc1Br 310, C-H in c1ccccc1 471
ΔH = 830 - 781 = 49 kJ/mol